**Geometry and vibrations of C[Si](C)(C)[C@@H]1COC[C@@H]2CNS[C@@]2(F)[C@@H](B(O)O)C1, C11H23BFNO3SSi, computed (gas phase, Å, at the energy minimum)**

Vibrational wavenumbers, cm⁻¹: 33, 40, 48, 71, 76, 107, 126, 138, 155, 159, 169, 179, 189, 204, 208, 221, 232, 236, 243, 259, 289, 321, 334, 360, 384, 397, 433, 447, 488, 524, 537, 558, 581, 606, 631, 657, 660, 670, 683, 697, 702, 708, 722, 767, 780, 816, 856, 865, 867, 874, 888, 904, 922, 938, 949, 979, 1012, 1028, 1037, 1049, 1071, 1095, 1117, 1132, 1139, 1156, 1173, 1214, 1228, 1241, 1268, 1274, 1284, 1287, 1294, 1302, 1327, 1333, 1344, 1360, 1378, 1392, 1399, 1409, 1417, 1419, 1428, 1459, 1463, 1466, 1472, 1475, 1483, 1503, 1515, 1516, 1530, 2966, 2986, 3009, 3023, 3024, 3024, 3025, 3046, 3052, 3056, 3092, 3094, 3101, 3104, 3104, 3106, 3109, 3114, 3117, 3120, 3531, 3842, 3844
Zero-point energy: 9.476 eV
Entropy at 298.15 K (vibrations below 60 cm^-1 counted as 60): 634.1 J/(mol K)
Rotational constants (GHz): 0.504, 0.246, 0.195

42
C[Si](C)(C)[C@@H]1COC[C@@H]2CNS[C@@]2(F)[C@@H](B(O)O)C1 C11H23BFNO3SSi
C 1.06 3.55 0.54
Si -0.44 2.44 0.64
C -2.00 3.46 0.47
C -0.47 1.60 2.32
C -0.37 1.25 -0.84
C -1.66 0.47 -1.05
O -1.87 -0.50 -0.03
C -1.86 -1.84 -0.47
C -0.54 -2.23 -1.13
C -0.53 -3.68 -1.66
N 0.84 -4.23 -1.60
S 1.93 -2.95 -1.21
C 0.68 -2.07 -0.25
F 0.45 -2.82 0.94
C 1.07 -0.66 0.19
B 2.44 -0.61 0.99
O 3.15 0.55 0.98
O 2.91 -1.63 1.76
C 0.92 0.41 -0.92
H 1.11 4.06 -0.42
H 1.98 2.98 0.67
H 1.02 4.31 1.32
H -2.01 4.26 1.21
H -2.89 2.85 0.63
H -2.07 3.92 -0.52
H -0.71 2.34 3.09
H -1.23 0.82 2.36
H 0.50 1.16 2.58
H -0.32 1.96 -1.68
H -1.67 -0.02 -2.03
H -2.51 1.15 -1.04
H -2.03 -2.45 0.41
H -2.68 -2.02 -1.18
H -0.38 -1.58 -1.99
H -0.89 -3.71 -2.68
H -1.18 -4.32 -1.05
H 0.90 -4.88 -0.83
H 0.32 -0.44 0.95
H 3.92 0.49 1.55
H 2.34 -2.41 1.73
H 1.01 -0.06 -1.90
H 1.77 1.09 -0.85